## Calculated geometry of CC(=O)O/C=C/N(C)CCc1ccccc1, C13H17NO2 (gas phase, Å, at the energy minimum)

33
CC(=O)O/C=C/N(C)CCc1ccccc1 C13H17NO2
H 1.083 -0.582 1.567
C -0.181 -4.296 2.548
H -3.416 -3.664 1.778
C -1.775 -2.334 1.406
C 0.224 -0.869 0.959
H 3.149 -0.375 -0.385
C -2.349 -3.515 1.864
H -0.488 -0.042 0.988
H -1.394 5.106 -3.442
C -1.552 -4.500 2.436
C 2.538 0.503 -0.580
C 0.387 -3.113 2.089
O 0.942 5.043 -1.436
H 2.435 1.076 0.350
N 1.268 0.079 -1.124
H 1.400 -1.900 -0.529
H -0.186 -1.394 -1.091
C -0.402 -2.117 1.513
C -1.242 5.364 -2.396
H -1.033 6.423 -2.302
C 0.377 1.089 -1.452
H 3.052 1.130 -1.307
H -0.590 0.751 -1.802
O -0.356 3.257 -1.892
H -2.401 -1.566 0.966
H -2.151 5.107 -1.856
C 0.674 -1.086 -0.492
H 0.445 -5.056 2.995
H 1.454 -2.957 2.185
H -1.996 -5.418 2.796
H 1.539 2.877 -1.084
C 0.634 2.400 -1.417
C -0.087 4.580 -1.851

Rotational constants (GHz): 1.304, 0.170, 0.156